**Geometry, computed (gas phase, Å, at the energy minimum)**

C#Cc1cccc(Cc2ccccc2)c1N(C)C, C17H17N:

35
C#Cc1cccc(Cc2ccccc2)c1N(C)C C17H17N
C -3.6682 2.3109 0.9156
C -2.4724 2.2238 0.7725
C -1.0455 2.1750 0.6556
C -0.2984 3.1262 1.3629
C 1.0837 3.1180 1.2972
C 1.7303 2.1575 0.5268
C 1.0090 1.2023 -0.1846
C 1.7255 0.1522 -0.9938
C 1.6069 -1.2312 -0.3972
C 1.9015 -1.4513 0.9484
C 1.7900 -2.7220 1.5018
C 1.3805 -3.7934 0.7145
C 1.0844 -3.5833 -0.6279
C 1.1966 -2.3100 -1.1763
C -0.3930 1.2063 -0.1280
N -1.0811 0.2071 -0.8816
C -1.7483 -0.7995 -0.0669
C -1.9232 0.7261 -1.9489
H -4.7219 2.3724 1.0298
H -0.8212 3.8602 1.9591
H 1.6559 3.8547 1.8428
H 2.8114 2.1482 0.4726
H 2.7803 0.4280 -1.0613
H 1.3238 0.1294 -2.0060
H 2.2065 -0.6188 1.5704
H 2.0198 -2.8750 2.5473
H 1.2898 -4.7809 1.1441
H 0.7605 -4.4086 -1.2467
H 0.9468 -2.1453 -2.2164
H -2.6312 -0.4166 0.4570
H -1.0447 -1.1948 0.6640
H -2.0562 -1.6198 -0.7157
H -1.3517 1.4358 -2.5457
H -2.8327 1.2218 -1.5937
H -2.2135 -0.1055 -2.5916

Rotational constants (GHz): 0.712, 0.318, 0.269

C#Cc1cccc(N)c1C#C, C10H7N:

18
C#Cc1cccc(N)c1C#C C10H7N
C 0.3707 -2.6152 2.3570
C 0.2746 -1.9178 1.3767
C 0.1608 -1.1038 0.2078
C 0.2971 -1.6783 -1.0546
C 0.1894 -0.8792 -2.1865
C -0.0571 0.4795 -2.0756
C -0.1991 1.0756 -0.8197
N -0.5040 2.4190 -0.7055
C -0.0866 0.2770 0.3330
C -0.2182 0.8908 1.6124
C -0.3329 1.4715 2.6657
H 0.4523 -3.2236 3.2229
H 0.4877 -2.7374 -1.1360
H 0.2955 -1.3216 -3.1666
H -0.1504 1.0918 -2.9627
H -0.3263 2.8260 0.1981
H -0.2154 2.9969 -1.4748
H -0.4381 1.9487 3.6083

Rotational constants (GHz): 1.516, 1.184, 0.665

C=Cc1c(C(C)=O)cccc1N(C)C, C12H15NO:

29
C=Cc1c(C(C)=O)cccc1N(C)C C12H15NO
C -0.9446 2.5235 -0.4724
C -0.2878 1.5946 0.2302
C -0.2975 0.1524 -0.0541
C -1.4516 -0.5146 -0.4839
C -2.7911 0.1563 -0.6044
C -3.4393 0.6388 0.6684
O -3.3746 0.1853 -1.6672
C -1.4308 -1.8843 -0.7476
C -0.2709 -2.6101 -0.5331
C 0.8819 -1.9679 -0.0947
C 0.8901 -0.5913 0.1269
N 2.0577 0.0968 0.5431
C 2.6424 0.9341 -0.5001
C 3.0789 -0.7255 1.1628
H -0.8974 3.5645 -0.1865
H -1.5251 2.2756 -1.3510
H 0.3389 1.8956 1.0618
H -2.7163 1.0674 1.3560
H -3.8875 -0.2327 1.1502
H -4.2234 1.3535 0.4355
H -2.3333 -2.3688 -1.0930
H -0.2566 -3.6761 -0.7115
H 1.7830 -2.5435 0.0545
H 3.1173 0.3263 -1.2816
H 1.8810 1.5564 -0.9595
H 3.3982 1.5806 -0.0557
H 2.6390 -1.3342 1.9494
H 3.8247 -0.0687 1.6069
H 3.5948 -1.3842 0.4505

Rotational constants (GHz): 1.160, 0.526, 0.407

C=Cc1c(OC)cccc1C(C)=O, C11H12O2:

25
C=Cc1c(OC)cccc1C(C)=O C11H12O2
C -1.5651 0.5718 -2.1858
C -1.0311 -0.3525 -1.3817
C -0.2578 -0.0456 -0.1695
C -0.4503 -0.8462 0.9737
O -1.3149 -1.8835 0.8172
C -1.5401 -2.7117 1.9419
C 0.1951 -0.5543 2.1693
C 1.0340 0.5555 2.2448
C 1.2425 1.3538 1.1345
C 0.6193 1.0392 -0.0753
C 0.9999 1.8881 -1.2552
C 1.6963 1.2065 -2.4058
O 0.8675 3.0932 -1.2162
H -1.4770 1.6302 -1.9795
H -2.1227 0.2814 -3.0643
H -1.2007 -1.4006 -1.5908
H -1.9726 -2.1444 2.7672
H -2.2432 -3.4705 1.6161
H -0.6162 -3.1885 2.2728
H 0.0430 -1.1664 3.0441
H 1.5241 0.7868 3.1797
H 1.8947 2.2140 1.1821
H 2.7494 1.1134 -2.1326
H 1.3059 0.2099 -2.5879
H 1.6200 1.8203 -3.2986

Rotational constants (GHz): 1.345, 0.614, 0.461

C=Cc1cccc(Br)c1S(C)(=O)=O, C9H9BrO2S:

22
C=Cc1cccc(Br)c1S(C)(=O)=O C9H9BrO2S
C 1.5988 2.3469 1.1397
C 1.0219 1.8242 0.0555
C 0.9059 0.3590 -0.1311
C 2.0603 -0.3903 0.1207
C 2.0754 -1.7692 0.0009
C 0.9266 -2.4420 -0.3811
C -0.2304 -1.7220 -0.6507
Br -1.7207 -2.7844 -1.1329
C -0.2629 -0.3230 -0.5404
S -1.7799 0.5683 -0.8844
C -2.8131 0.1475 0.4839
O -1.5253 1.9737 -0.7911
O -2.3487 0.0425 -2.0856
H 1.9498 1.7253 1.9529
H 1.7089 3.4160 1.2440
H 0.6407 2.4696 -0.7179
H 2.9601 0.1407 0.3941
H 2.9830 -2.3225 0.1959
H 0.9151 -3.5167 -0.4795
H -2.9694 -0.9262 0.5143
H -2.3443 0.5159 1.3922
H -3.7518 0.6667 0.3005

Rotational constants (GHz): 0.786, 0.481, 0.324

C=Cc1cccc(C#N)c1C#N, C10H6N2:

18
C=Cc1cccc(C#N)c1C#N C10H6N2
C 1.9838 -1.8243 1.5213
C 1.7296 -0.9628 0.5329
C 0.4532 -0.2618 0.3423
C -0.4731 -0.1101 1.3794
C -1.6792 0.5421 1.1812
C -1.9968 1.0746 -0.0629
C -1.0886 0.9520 -1.1087
C -1.4093 1.5089 -2.3903
N -1.6906 1.9678 -3.4153
C 0.1339 0.2893 -0.9082
C 1.0595 0.1723 -1.9966
N 1.8257 0.0706 -2.8590
H 1.2450 -2.0886 2.2647
H 2.9487 -2.3021 1.5948
H 2.4958 -0.7689 -0.2069
H -0.2316 -0.4955 2.3591
H -2.3746 0.6473 2.0009
H -2.9311 1.5891 -0.2287

Rotational constants (GHz): 1.474, 0.830, 0.533